Bonds broken and formed (computed, isolated molecules, 298.15 K, bond dissociation enthalpies in kcal/mol, machine-learned potential, ±0.6 kcal/mol):

CN(C)CNc1cccc(C(N)=O)c1 + S → NC(=O)c1cccc(NCS)c1 + CNC
Broken: C-N in CN(C)CNc1cccc(C(N)=O)c1 73.6, S-H in S 90.9
Formed: C-S in NC(=O)c1cccc(NCS)c1 67.0, N-H in CNC 93.8
ΔH = 164.5 - 160.8 = 3.7 kcal/mol

CN(C)CNc1cccc(Cc2ccccc2)c1 + C → CCc1ccccc1 + CN(C)CNc1ccccc1
Broken: C-C in CN(C)CNc1cccc(Cc2ccccc2)c1 90.2, C-H in C 104.7
Formed: C-C in CCc1ccccc1 77.5, C-H in CN(C)CNc1ccccc1 111.7
ΔH = 194.9 - 189.2 = 5.7 kcal/mol

CN(C)c1cccc(NCC2CC2)c1 + Cl → ClC1CC1 + CNc1cccc(N(C)C)c1
Broken: C-C in CN(C)c1cccc(NCC2CC2)c1 90.1, Cl-H in Cl 103.0
Formed: C-Cl in ClC1CC1 91.7, C-H in CNc1cccc(N(C)C)c1 91.1
ΔH = 193.1 - 182.8 = 10.3 kcal/mol